Conformers (calculated, isolated molecules, atoms numbered as in the SMILES, hydrogens last, machine-learned potential, ±0.004 eV)

C=Cc1ccncc1[N+](=O)[O-]:

conformer: shape | ΔE (eV)
- 1: C1-C2-C3-C4 29°; C7-C8-N9-O10 -145° | 0.000
- 2: C1-C2-C3-C4 34°; C7-C8-N9-O10 -35° | 0.013

17
C=Cc1ccncc1[N+](=O)[O-] conformer 1, 0.000 eV
C -2.300 1.091 -0.978
C -1.232 0.304 -1.130
C -0.290 0.008 -0.042
C -0.706 -0.000 1.293
C 0.189 -0.308 2.305
N 1.470 -0.635 2.098
C 1.878 -0.662 0.835
C 1.047 -0.344 -0.233
N 1.649 -0.376 -1.566
O 1.263 0.446 -2.386
O 2.516 -1.213 -1.765
H -2.513 1.597 -0.047
H -2.973 1.266 -1.803
H -1.028 -0.135 -2.095
H -1.738 0.206 1.534
H -0.139 -0.309 3.336
H 2.907 -0.934 0.643

17
C=Cc1ccncc1[N+](=O)[O-] conformer 2, 0.013 eV
C 0.024 -2.680 0.384
C 0.189 -1.456 0.892
C -0.169 -0.239 0.144
C -1.264 -0.237 -0.725
C -1.585 0.898 -1.452
N -0.896 2.043 -1.392
C 0.158 2.058 -0.584
C 0.533 0.967 0.192
N 1.714 1.152 1.039
O 2.609 1.853 0.595
O 1.722 0.618 2.140
H -0.354 -2.840 -0.616
H 0.288 -3.553 0.961
H 0.612 -1.326 1.876
H -1.878 -1.121 -0.810
H -2.442 0.894 -2.112
H 0.738 2.969 -0.532

C=Cc1cnccc1F:

conformer: shape; ΔE (eV)
- 1: C1-C2-C3-C4 -180°; 0.000
- 2: C1-C2-C3-C4 19°; 0.005
- 3: C1-C2-C3-C4 96°; 0.153

15
C=Cc1cnccc1F conformer 1, 0.000 eV
C -1.699 -2.030 -0.567
C -0.458 -1.714 -0.184
C 0.112 -0.383 0.023
C 1.450 -0.273 0.426
N 2.105 0.863 0.653
C 1.421 1.996 0.481
C 0.091 2.035 0.085
C -0.546 0.833 -0.140
F -1.827 0.857 -0.523
H -2.452 -1.288 -0.777
H -1.974 -3.069 -0.678
H 0.242 -2.521 0.006
H 2.018 -1.186 0.571
H 1.958 2.915 0.669
H -0.441 2.966 -0.046

15
C=Cc1cnccc1F conformer 2, 0.005 eV
C 1.553 0.236 -2.236
C 0.555 0.742 -1.506
C 0.078 0.187 -0.235
C 0.825 -0.695 0.555
N 0.420 -1.221 1.707
C -0.790 -0.864 2.149
C -1.625 0.017 1.476
C -1.164 0.531 0.281
F -1.943 1.378 -0.403
H 1.853 0.713 -3.157
H 2.084 -0.659 -1.946
H 0.035 1.622 -1.860
H 1.819 -0.977 0.231
H -1.105 -1.301 3.087
H -2.596 0.292 1.857

15
C=Cc1cnccc1F conformer 3, 0.153 eV
C -1.619 2.048 0.542
C -0.439 1.522 0.865
C 0.126 0.330 0.191
C 1.029 0.442 -0.870
N 1.574 -0.586 -1.520
C 1.226 -1.811 -1.119
C 0.345 -2.059 -0.076
C -0.195 -0.964 0.571
F -1.043 -1.163 1.583
H -1.997 2.922 1.051
H -2.234 1.613 -0.234
H 0.155 1.973 1.650
H 1.316 1.430 -1.207
H 1.674 -2.636 -1.656
H 0.083 -3.062 0.227